Bond lengths and angles, computed (isolated molecules, atoms numbered as in the SMILES, hydrogens last)

**C[Si](C)(CNC(=O)c1nccnn1)c1nnn[nH]1**

bond: length (Å)
- C1-Si2: 1.856
- Si2-C3: 1.857
- Si2-C4: 1.895
- C4-N5: 1.456
- N5-C6: 1.337
- C6=O7: 1.225
- C6-C8: 1.513
- C8:N9: 1.336
- N9:C10: 1.321
- C10:C11: 1.396
- C11:N12: 1.326
- N12:N13: 1.330
- Si2-C14: 1.872
- C14:N15: 1.327
- N15:N16: 1.357
- N16:N17: 1.292
- N17:N18: 1.339
- N13:C8: 1.330
- N18:C14: 1.345

angle: value (degrees)
- C1-Si2-C3: 112.6
- C1-Si2-C4: 109.1
- C1-Si2-C14: 107.8
- C3-Si2-C4: 110.0
- C3-Si2-C14: 108.6
- C4-Si2-C14: 108.7
- Si2-C4-N5: 114.6
- C4-N5-C6: 122.4
- N5-C6-O7: 124.7
- N5-C6-C8: 114.1
- O7-C6-C8: 121.2
- C6-C8-N9: 117.1
- C6-C8-N13: 116.2
- N9-C8-N13: 126.7

**C[Si](C)(CNN)Oc1noc(F)c1S(=O)(=O)c1nnoc1Br**

bond: length (Å)
- C1-Si2: 1.855
- Si2-C3: 1.846
- Si2-C4: 1.880
- C4-N5: 1.461
- N5-N6: 1.429
- Si2-O7: 1.697
- O7-C8: 1.315
- C8:N9: 1.310
- N9:O10: 1.423
- O10:C11: 1.314
- C11-F12: 1.293
- C11:C13: 1.355
- C13-S14: 1.730
- S14=O15: 1.425
- S14=O16: 1.424
- S14-C17: 1.748
- C17:N18: 1.375
- N18:N19: 1.240
- N19:O20: 1.492
- O20:C21: 1.312
- C21-Br22: 1.836
- C13:C8: 1.432
- C21:C17: 1.364

angle: value (degrees)
- C1-Si2-C3: 111.3
- C1-Si2-C4: 109.9
- C1-Si2-O7: 109.6
- C3-Si2-C4: 117.0
- C3-Si2-O7: 103.6
- C4-Si2-O7: 105.0
- Si2-C4-N5: 109.9
- C4-N5-N6: 109.4
- Si2-O7-C8: 124.7
- O7-C8-N9: 123.3
- O7-C8-C13: 124.2
- N9-C8-C13: 112.4
- C8-N9-O10: 104.9
- N9-O10-C11: 108.0

**C[Si](C)(CNN)c1cc2cnc(/C=C/[C@H]3CN3)cc2cc1S**

bond: length (Å)
- C1-Si2: 1.870
- Si2-C3: 1.863
- Si2-C4: 1.899
- C4-N5: 1.459
- N5-N6: 1.428
- Si2-C7: 1.882
- C7:C8: 1.382
- C8:C9: 1.412
- C9:C10: 1.419
- C10:N11: 1.308
- N11:C12: 1.369
- C12-C13: 1.464
- C13=C14: 1.338
- C14-C15: 1.479
- C15-C16: 1.475
- C16-N17: 1.475
- C12:C18: 1.377
- C18:C19: 1.412
- C19:C20: 1.414
- C20:C21: 1.375
- C21-S22: 1.775
- C21:C7: 1.433
- C19:C9: 1.409
- N17-C15: 1.481

angle: value (degrees)
- C1-Si2-C3: 109.6
- C1-Si2-C4: 107.4
- C1-Si2-C7: 108.0
- C3-Si2-C4: 108.5
- C3-Si2-C7: 110.4
- C4-Si2-C7: 113.0
- Si2-C4-N5: 114.0
- C4-N5-N6: 114.6
- Si2-C7-C8: 118.4
- Si2-C7-C21: 124.1
- C8-C7-C21: 117.2
- C7-C8-C9: 122.1
- C8-C9-C10: 122.7
- C8-C9-C19: 119.7

**C[Si](C)(CNO)C1CC1**

bond: length (Å)
- C1-Si2: 1.866
- Si2-C3: 1.866
- Si2-C4: 1.887
- C4-N5: 1.456
- N5-O6: 1.446
- Si2-C7: 1.855
- C7-C8: 1.518
- C8-C9: 1.494
- C9-C7: 1.515

angle: value (degrees)
- C1-Si2-C3: 110.6
- C1-Si2-C4: 108.0
- C1-Si2-C7: 110.5
- C3-Si2-C4: 109.8
- C3-Si2-C7: 110.1
- C4-Si2-C7: 107.9
- Si2-C4-N5: 110.0
- C4-N5-O6: 108.2
- Si2-C7-C8: 121.0
- Si2-C7-C9: 121.1
- C8-C7-C9: 59.0
- C7-C8-C9: 60.4
- C8-C9-C7: 60.6

**C[Si](C)(CNO)N1C[C@H](C(N)=O)C[C@@H]2CCCC[C@H]2C1**

bond: length (Å)
- C1-Si2: 1.867
- Si2-C3: 1.863
- Si2-C4: 1.886
- C4-N5: 1.455
- N5-O6: 1.447
- Si2-N7: 1.726
- N7-C8: 1.448
- C8-C9: 1.540
- C9-C10: 1.521
- C10-N11: 1.359
- C10=O12: 1.217
- C9-C13: 1.536
- C13-C14: 1.530
- C14-C15: 1.529
- C15-C16: 1.524
- C16-C17: 1.524
- C17-C18: 1.524
- C18-C19: 1.527
- C19-C20: 1.529
- C20-N7: 1.451
- C19-C14: 1.530

angle: value (degrees)
- C1-Si2-C3: 111.0
- C1-Si2-C4: 106.8
- C1-Si2-N7: 112.7
- C3-Si2-C4: 109.9
- C3-Si2-N7: 108.5
- C4-Si2-N7: 107.8
- Si2-C4-N5: 109.3
- C4-N5-O6: 108.5
- Si2-N7-C8: 119.1
- Si2-N7-C20: 123.8
- C8-N7-C20: 116.6
- N7-C8-C9: 115.5
- C8-C9-C10: 108.8
- C8-C9-C13: 114.4

**C[Si](C)(CNS(=O)(=O)c1nnc2ccccc2n1)n1cnnc1**

bond: length (Å)
- C1-Si2: 1.848
- Si2-C3: 1.850
- Si2-C4: 1.873
- C4-N5: 1.467
- N5-S6: 1.633
- S6=O7: 1.423
- S6=O8: 1.421
- S6-C9: 1.798
- C9:N10: 1.358
- N10:N11: 1.300
- N11:C12: 1.362
- C12:C13: 1.414
- C13:C14: 1.369
- C14:C15: 1.419
- C15:C16: 1.371
- C16:C17: 1.413
- C17:N18: 1.357
- Si2-N19: 1.779
- N19:C20: 1.374
- C20:N21: 1.304
- N21:N22: 1.383
- N22:C23: 1.304
- N18:C9: 1.307
- C23:N19: 1.370
- C17:C12: 1.413

angle: value (degrees)
- C1-Si2-C3: 114.4
- C1-Si2-C4: 112.0
- C1-Si2-N19: 107.1
- C3-Si2-C4: 110.3
- C3-Si2-N19: 107.9
- C4-Si2-N19: 104.4
- Si2-C4-N5: 110.0
- C4-N5-S6: 117.1
- N5-S6-O7: 107.3
- N5-S6-O8: 107.7
- N5-S6-C9: 103.5
- O7-S6-O8: 122.6
- O7-S6-C9: 105.5
- O8-S6-C9: 108.7